Bond lengths and angles (computed, isolated molecules, atoms numbered as in the SMILES, hydrogens last)

C[S@@](=O)/C=C/C=C\C=C\C1CCC1:

bond     length (Å)
C1-S2    1.800
S2=O3    1.481
S2-C4    1.771
C4=C5    1.339
C5-C6    1.447
C6=C7    1.351
C7-C8    1.448
C8=C9    1.343
C9-C10   1.482
C10-C11  1.552
C11-C12  1.543
C12-C13  1.543
C13-C10  1.552

angle        value (degrees)
C1-S2-O3     106.7
C1-S2-C4     96.2
O3-S2-C4     107.3
S2-C4-C5     119.2
C4-C5-C6     123.5
C5-C6-C7     125.0
C6-C7-C8     126.3
C7-C8-C9     122.7
C8-C9-C10    124.8
C9-C10-C11   118.8
C9-C10-C13   118.8
C11-C10-C13  87.3
C10-C11-C12  88.5
C11-C12-C13  87.9

C[S@@](=O)\C=C/C=C/C=C/C1CCC1:

bond     length (Å)
C1-S2    1.798
S2=O3    1.482
S2-C4    1.771
C4=C5    1.344
C5-C6    1.446
C6=C7    1.348
C7-C8    1.445
C8=C9    1.343
C9-C10   1.482
C10-C11  1.552
C11-C12  1.543
C12-C13  1.543
C13-C10  1.552

angle        value (degrees)
C1-S2-O3     106.3
C1-S2-C4     95.6
O3-S2-C4     106.6
S2-C4-C5     123.8
C4-C5-C6     126.3
C5-C6-C7     122.3
C6-C7-C8     123.8
C7-C8-C9     123.6
C8-C9-C10    124.8
C9-C10-C11   118.8
C9-C10-C13   119.0
C11-C10-C13  87.2
C10-C11-C12  88.4
C11-C12-C13  87.9

CN(c1cccc2c1CCCS2)[C@@H]1CCCSC[C@@H]2NCC[C@H]21:

bond     length (Å)
C1-N2    1.453
N2-C3    1.419
C3:C4    1.395
C4:C5    1.391
C5:C6    1.381
C6:C7    1.399
C7:C8    1.399
C8-C9    1.508
C9-C10   1.521
C10-C11  1.516
C11-S12  1.807
N2-C13   1.479
C13-C14  1.542
C14-C15  1.536
C15-C16  1.534
C16-S17  1.804
S17-C18  1.801
C18-C19  1.523
C19-N20  1.472
N20-C21  1.464
C21-C22  1.527
C22-C23  1.541
C8:C3    1.416
C23-C13  1.541
S12-C7   1.764
C23-C19  1.561

angle      value (degrees)
C1-N2-C3   115.3
C1-N2-C13  113.6
C3-N2-C13  114.0
N2-C3-C4   121.1
N2-C3-C8   119.0
C4-C3-C8   119.9
C3-C4-C5   120.6
C4-C5-C6   120.1
C5-C6-C7   119.9
C6-C7-C8   121.1
C6-C7-S12  113.9
C8-C7-S12  125.0
C7-C8-C9   121.3
C7-C8-C3   118.4

CN(c1cccc2c1CCCS2)[C@@H]1CCCSC[C@H]2NCC[C@@H]12:

bond     length (Å)
C1-N2    1.455
N2-C3    1.427
C3:C4    1.394
C4:C5    1.390
C5:C6    1.381
C6:C7    1.399
C7:C8    1.401
C8-C9    1.511
C9-C10   1.521
C10-C11  1.515
C11-S12  1.803
N2-C13   1.483
C13-C14  1.533
C14-C15  1.531
C15-C16  1.535
C16-S17  1.810
S17-C18  1.806
C18-C19  1.536
C19-N20  1.469
N20-C21  1.470
C21-C22  1.544
C22-C23  1.543
C8:C3    1.414
C23-C13  1.531
S12-C7   1.765
C23-C19  1.551

angle      value (degrees)
C1-N2-C3   114.5
C1-N2-C13  113.5
C3-N2-C13  112.9
N2-C3-C4   121.0
N2-C3-C8   119.0
C4-C3-C8   120.0
C3-C4-C5   120.7
C4-C5-C6   119.9
C5-C6-C7   120.0
C6-C7-C8   121.1
C6-C7-S12  113.8
C8-C7-S12  125.1
C7-C8-C9   121.3
C7-C8-C3   118.2

CN(c1cccc2c1CCCS2)[C@@H]1CCCSC[C@H]2NCC[C@H]12:

bond     length (Å)
C1-N2    1.462
N2-C3    1.436
C3:C4    1.392
C4:C5    1.390
C5:C6    1.383
C6:C7    1.399
C7:C8    1.401
C8-C9    1.508
C9-C10   1.520
C10-C11  1.517
C11-S12  1.804
N2-C13   1.475
C13-C14  1.540
C14-C15  1.529
C15-C16  1.528
C16-S17  1.817
S17-C18  1.812
C18-C19  1.513
C19-N20  1.467
N20-C21  1.473
C21-C22  1.548
C22-C23  1.537
C8:C3    1.408
C23-C13  1.536
S12-C7   1.763
C23-C19  1.537

angle      value (degrees)
C1-N2-C3   108.8
C1-N2-C13  112.8
C3-N2-C13  114.3
N2-C3-C4   121.5
N2-C3-C8   117.6
C4-C3-C8   120.8
C3-C4-C5   120.1
C4-C5-C6   119.9
C5-C6-C7   120.3
C6-C7-C8   120.7
C6-C7-S12  114.6
C8-C7-S12  124.7
C7-C8-C9   122.8
C7-C8-C3   118.2

O=C[C@@H]1CCC[C@@H](S)N1:

bond   length (Å)
O1=C2  1.207
C2-C3  1.502
C3-C4  1.524
C4-C5  1.526
C5-C6  1.527
C6-C7  1.526
C7-S8  1.862
C7-N9  1.436
N9-C3  1.443

angle     value (degrees)
O1-C2-C3  124.0
C2-C3-C4  112.6
C2-C3-N9  110.3
C4-C3-N9  109.6
C3-C4-C5  109.1
C4-C5-C6  110.6
C5-C6-C7  111.8
C6-C7-S8  107.6
C6-C7-N9  109.3
S8-C7-N9  115.6
C7-N9-C3  114.3